# Bond dissociation enthalpy by substituent, calculated (isolated molecules, 298.15 K, ±2 kJ/mol)

substituent	molecule	product	bond dissociation enthalpy (kJ/mol)
amino	CC(CCN)P(C)(C)=O	C[C](CCN)P(C)(C)=O + [H]	394
vinyl	C=CCCC(C)P(C)(C)=O	C=CCC[C](C)P(C)(C)=O + [H]	391
H	CCC(C)P(C)(C)=O	CC[C](C)P(C)(C)=O + [H]	395
formyl	CC(CCC=O)P(C)(C)=O	C[C](CCC=O)P(C)(C)=O + [H]	402
carbamoyl	CC(CCC(N)=O)P(C)(C)=O	C[C](CCC(N)=O)P(C)(C)=O + [H]	397
nitro	CC(CC[N+](=O)[O-])P(C)(C)=O	C[C](CC[N+](=O)[O-])P(C)(C)=O + [H]	390
ethyl	CCCCC(C)P(C)(C)=O	CCCC[C](C)P(C)(C)=O + [H]	394
aminomethyl	CC(CCCN)P(C)(C)=O	C[C](CCCN)P(C)(C)=O + [H]	388